Conformers, calculated (gas phase, atoms numbered as in the SMILES, hydrogens last, ±0.004 eV)

**COC(=O)[C@H]1C[C@@H](Br)C(=O)O1**

{"conformer": "1", "shape": "C1-O2-C3-O4 -2°; O2-C3-C5-C6 -125°", "energy_above_the_lowest_ev": 0.000}
{"conformer": "2", "shape": "C1-O2-C3-O4 1°; O2-C3-C5-C6 62°", "energy_above_the_lowest_ev": 0.040}
{"conformer": "3", "shape": "C1-O2-C3-O4 1°; O2-C3-C5-C6 89°", "energy_above_the_lowest_ev": 0.084}
{"conformer": "4", "shape": "C1-O2-C3-O4 -1°; O2-C3-C5-C6 -149°", "energy_above_the_lowest_ev": 0.101}

18
COC(=O)[C@H]1C[C@@H](Br)C(=O)O1 conformer 1, 0.000 eV
C -1.34 1.31 2.27
O -1.23 0.62 1.02
C -0.31 1.11 0.21
O 0.38 2.08 0.43
C -0.19 0.36 -1.11
C 1.24 -0.13 -1.36
C 1.21 -1.53 -0.79
Br 1.61 -1.55 1.12
C -0.25 -1.93 -0.95
O -0.71 -3.03 -0.94
O -1.00 -0.82 -1.15
H -2.15 0.81 2.80
H -1.58 2.36 2.10
H -0.41 1.23 2.82
H -0.54 1.03 -1.89
H 1.42 -0.19 -2.43
H 1.98 0.53 -0.91
H 1.87 -2.25 -1.24

18
COC(=O)[C@H]1C[C@@H](Br)C(=O)O1 conformer 2, 0.040 eV
C 1.67 2.39 0.88
O 0.92 1.60 -0.06
C -0.15 0.99 0.46
O -0.50 1.07 1.61
C -0.86 0.20 -0.63
C 0.00 -0.92 -1.24
C -0.35 -2.10 -0.37
Br 0.82 -2.25 1.18
C -1.76 -1.78 0.12
O -2.56 -2.52 0.59
O -2.00 -0.46 -0.08
H 1.04 3.16 1.30
H 2.49 2.82 0.31
H 2.05 1.75 1.67
H -1.20 0.90 -1.38
H -0.34 -1.11 -2.26
H 1.06 -0.68 -1.26
H -0.33 -3.07 -0.85

18
COC(=O)[C@H]1C[C@@H](Br)C(=O)O1 conformer 3, 0.084 eV
C -1.88 0.70 2.64
O -0.88 0.94 1.64
C -1.07 0.25 0.51
O -1.99 -0.50 0.30
C 0.08 0.50 -0.44
C 1.22 -0.51 -0.22
C 1.80 -0.58 -1.61
Br 2.69 -2.23 -2.03
C 0.60 -0.33 -2.51
O 0.47 -0.58 -3.67
O -0.36 0.30 -1.78
H -1.92 -0.35 2.90
H -2.86 1.01 2.28
H -1.58 1.30 3.50
H 0.43 1.53 -0.32
H 0.81 -1.48 0.06
H 1.93 -0.18 0.54
H 2.53 0.21 -1.80

18
COC(=O)[C@H]1C[C@@H](Br)C(=O)O1 conformer 4, 0.101 eV
C 2.46 0.36 2.22
O 1.12 0.31 1.69
C 1.03 0.54 0.39
O 1.96 0.79 -0.34
C -0.40 0.53 -0.11
C -0.51 0.05 -1.56
C -1.92 -0.51 -1.56
Br -2.22 -1.91 -2.85
C -2.11 -1.01 -0.13
O -2.90 -1.79 0.29
O -1.21 -0.37 0.66
H 2.89 1.34 2.05
H 2.36 0.15 3.27
H 3.07 -0.40 1.73
H -0.79 1.54 0.01
H -0.36 0.85 -2.27
H 0.21 -0.74 -1.75
H -2.67 0.25 -1.76

**C=C[C@H]([S@](C)=O)[Si](C)(C)C**

{"conformer": "1", "shape": "C1-C2-C3-S4 -133°; C2-C3-S4-C5 50°; C2-C3-Si7-C8 41°", "energy_above_the_lowest_ev": 0.000}
{"conformer": "2", "shape": "C1-C2-C3-S4 -109°; C2-C3-S4-C5 -70°; C2-C3-Si7-C8 41°", "energy_above_the_lowest_ev": 0.154}
{"conformer": "3", "shape": "C1-C2-C3-S4 100°; C2-C3-S4-C5 -53°; C2-C3-Si7-C8 83°", "energy_above_the_lowest_ev": 0.188}

**C=C[C@H]([S@@](C)=O)[Si](C)(C)C**

{"conformer": "1", "shape": "C1-C2-C3-S4 -120°; C2-C3-S4-C5 79°; C2-C3-Si7-C8 -42°", "energy_above_the_lowest_ev": 0.000}
{"conformer": "2", "shape": "C1-C2-C3-S4 -132°; C2-C3-S4-C5 146°; C2-C3-Si7-C8 50°", "energy_above_the_lowest_ev": 0.071}
{"conformer": "3", "shape": "C1-C2-C3-S4 35°; C2-C3-S4-C5 146°; C2-C3-Si7-C8 56°", "energy_above_the_lowest_ev": 0.105}
{"conformer": "4", "shape": "C1-C2-C3-S4 116°; C2-C3-S4-C5 -53°; C2-C3-Si7-C8 -50°", "energy_above_the_lowest_ev": 0.162}

**CS[C@H]1C[C@@H]1P(C)C**

{"conformer": "1", "shape": "C1-S2-C3-C4 -145°; C4-C5-P6-C7 -164°", "energy_above_the_lowest_ev": 0.000}
{"conformer": "2", "shape": "C1-S2-C3-C4 75°; C4-C5-P6-C7 95°", "energy_above_the_lowest_ev": 0.018}
{"conformer": "3", "shape": "C1-S2-C3-C4 -145°; C4-C5-P6-C7 -37°", "energy_above_the_lowest_ev": 0.078}

**SC/C=C/Cl**

{"conformer": "1", "shape": "H6-S1-C2-C3 58°; S1-C2-C3-C4 -118°", "energy_above_the_lowest_ev": 0.000}
{"conformer": "2", "shape": "H6-S1-C2-C3 67°; S1-C2-C3-C4 3°", "energy_above_the_lowest_ev": 0.043}
{"conformer": "3", "shape": "H6-S1-C2-C3 -66°; S1-C2-C3-C4 -114°", "energy_above_the_lowest_ev": 0.044}
{"conformer": "4", "shape": "H6-S1-C2-C3 -163°; S1-C2-C3-C4 -113°", "energy_above_the_lowest_ev": 0.051}
{"conformer": "5", "shape": "H6-S1-C2-C3 -180°; S1-C2-C3-C4 0°", "energy_above_the_lowest_ev": 0.093}

10
SC/C=C/Cl conformer 1, 0.000 eV
S -1.83 -0.62 1.29
C -1.04 -0.03 -0.24
C 0.39 -0.43 -0.33
C 1.37 0.47 -0.37
Cl 3.04 0.03 -0.45
H -0.98 -0.02 2.13
H -1.62 -0.49 -1.04
H -1.15 1.05 -0.32
H 0.62 -1.49 -0.33
H 1.20 1.53 -0.35

10
SC/C=C/Cl conformer 2, 0.043 eV
S 1.75 0.48 0.98
C -0.01 0.09 1.12
C -0.72 -0.30 -0.14
C -0.15 -0.42 -1.33
Cl -1.04 -0.88 -2.74
H 1.61 1.59 0.26
H -0.05 -0.74 1.83
H -0.52 0.93 1.59
H -1.78 -0.48 -0.05
H 0.91 -0.27 -1.51

10
SC/C=C/Cl conformer 3, 0.044 eV
S -0.89 -0.42 2.06
C -0.15 0.61 0.76
C -0.10 -0.06 -0.57
C 1.04 -0.39 -1.16
Cl 1.11 -1.18 -2.69
H -2.13 -0.45 1.54
H 0.86 0.83 1.12
H -0.70 1.55 0.71
H -1.04 -0.30 -1.05
H 2.01 -0.19 -0.73

10
SC/C=C/Cl conformer 4, 0.051 eV
S -0.65 -0.03 2.07
C -0.04 0.70 0.51
C -0.34 -0.25 -0.60
C 0.62 -0.88 -1.26
Cl 0.29 -1.99 -2.54
H -0.64 1.10 2.79
H 1.03 0.88 0.58
H -0.55 1.64 0.35
H -1.38 -0.43 -0.84
H 1.67 -0.75 -1.06

**SC/C=C\Cl**

{"conformer": "1", "shape": "H6-S1-C2-C3 61°; S1-C2-C3-C4 -112°", "energy_above_the_lowest_ev": 0.000}
{"conformer": "2", "shape": "H6-S1-C2-C3 -67°; S1-C2-C3-C4 -112°", "energy_above_the_lowest_ev": 0.044}
{"conformer": "3", "shape": "H6-S1-C2-C3 -165°; S1-C2-C3-C4 -113°", "energy_above_the_lowest_ev": 0.060}

10
SC/C=C\Cl conformer 1, 0.000 eV
S -1.34 1.78 0.47
C -0.47 0.23 0.89
C 0.74 0.04 0.06
C 0.91 -0.91 -0.86
Cl -0.28 -2.10 -1.24
H -1.58 1.46 -0.81
H -0.21 0.35 1.94
H -1.16 -0.60 0.80
H 1.55 0.74 0.19
H 1.81 -1.00 -1.45

10
SC/C=C\Cl conformer 2, 0.044 eV
S 0.59 1.60 1.46
C -0.38 0.18 0.84
C 0.28 -0.49 -0.31
C -0.17 -0.51 -1.56
Cl -1.63 0.26 -2.07
H 1.63 0.89 1.91
H -1.34 0.60 0.55
H -0.54 -0.51 1.66
H 1.21 -1.01 -0.12
H 0.35 -1.01 -2.36

10
SC/C=C\Cl conformer 3, 0.060 eV
S 0.24 1.14 -1.81
C 0.15 0.81 -0.01
C 0.44 -0.63 0.21
C -0.42 -1.54 0.65
Cl -2.06 -1.19 1.08
H 0.30 2.47 -1.72
H -0.83 1.08 0.36
H 0.90 1.42 0.48
H 1.44 -0.98 -0.03
H -0.16 -2.58 0.79